Calculated exchange of chlorine for hydroxyl with O by substituent (isolated molecules, 298.15 K, from a machine-learned potential, ±0.4 kcal/mol)

| substituent | molecule | product | reaction enthalpy (kcal/mol) |
| --- | --- | --- | --- |
| H | NCCCCl | NCCCO + Cl | 4.3 |
| 2-oxopropyl | CC(=O)CC(Cl)CCN | CC(=O)CC(O)CCN + Cl | 1.8 |
| chloro | NCCC(Cl)Cl | NCCC(O)Cl + Cl | -4.1 |
| benzyl | NCCC(Cl)Cc1ccccc1 | NCCC(O)Cc1ccccc1 + Cl | 2.7 |
| aminomethyl | NCCC(Cl)CN | NCCC(O)CN + Cl | 3.0 |
| difluoromethyl | NCCC(Cl)C(F)F | NCCC(O)C(F)F + Cl | 4.4 |